**Effects of one substituent, computed (gas phase, 298.15 K, from a machine-learned potential, ±0.5 kcal/mol)**

Bond dissociation enthalpy

substituent: molecule, product, bond dissociation enthalpy (kcal/mol)
phenoxy: O=CCC(CF)COc1ccccc1, O=CCC([CH]Oc1ccccc1)CF + [H], 96.6
2-hydroxyethyl: O=CCC(CF)CCCO, O=CCC([CH]CCO)CF + [H], 97.9
chloromethyl: O=CCC(CF)CCCl, O=CCC([CH]CCl)CF + [H], 98.7
difluoromethyl: O=CCC(CF)CC(F)F, O=CCC([CH]C(F)F)CF + [H], 101.2
trifluoromethyl: O=CCC(CF)CC(F)(F)F, O=CCC([CH]C(F)(F)F)CF + [H], 102.1
H: CC(CF)CC=O, [CH2]C(CF)CC=O + [H], 102.3

tert-butyl: CC(C)(C)CNc1cccc(S)c1, CC(C)(C)C[N]c1cccc(S)c1 + [H], 87.4
trifluoromethyl: FC(F)(F)CNc1cccc(S)c1, FC(F)(F)C[N]c1cccc(S)c1 + [H], 88.2
isopropyl: CC(C)CNc1cccc(S)c1, CC(C)C[N]c1cccc(S)c1 + [H], 88.5
carboxy: O=C(O)CNc1cccc(S)c1, O=C(O)C[N]c1cccc(S)c1 + [H], 88.8
cyclopropyl: Sc1cccc(NCC2CC2)c1, Sc1cccc([N]CC2CC2)c1 + [H], 89.3
dimethylamino: CN(C)CNc1cccc(S)c1, CN(C)C[N]c1cccc(S)c1 + [H], 89.5
ethynyl: C#CCNc1cccc(S)c1, C#CC[N]c1cccc(S)c1 + [H], 89.5
vinyl: C=CCNc1cccc(S)c1, C=CC[N]c1cccc(S)c1 + [H], 89.6
benzyl: Sc1cccc(NCCc2ccccc2)c1, Sc1cccc([N]CCc2ccccc2)c1 + [H], 90.1
hydroxy: OCNc1cccc(S)c1, OC[N]c1cccc(S)c1 + [H], 90.2
formyl: O=CCNc1cccc(S)c1, O=CC[N]c1cccc(S)c1 + [H], 91.3
bromo: Sc1cccc(NCBr)c1, Sc1cccc([N]CBr)c1 + [H], 92.0

Proton affinity

substituent: molecule, product, proton affinity (kcal/mol)
methylsulfonyl: CS(=O)(=O)CSSCCF, CS(=O)(=O)C[SH+]SCCF, 188.1
chloro: FCCSSCCl, FCCS[SH+]CCl, 188.7
formyl: O=CCSSCCF, O=CC[SH+]SCCF, 192.4
H: CSSCCF, C[SH+]SCCF, 195.1
acetyl: CC(=O)CSSCCF, CC(=O)C[SH+]SCCF, 196.1
tert-butyl: CC(C)(C)CSSCCF, CC(C)(C)C[SH+]SCCF, 200.6